# Calculated bonds broken and formed (isolated molecules, 298.15 K, bond dissociation enthalpies in kJ/mol, ±2 kJ/mol)

CC(=O)NC=CO + chlorine, ClCl -> O=C(CCl)NC=CO + hydrogen chloride, Cl; broken C-H in CC(=O)NC=CO 408.1, Cl-Cl in chlorine, ClCl 242.0; formed C-Cl in O=C(CCl)NC=CO 328.3, H-Cl in hydrogen chloride, Cl 431.1; ΔH 650.1 - 759.4 = -109.3 kJ/mol